## Calculated conformers of C1CN[C@H]2[C@H](C1)CC[C@@H]1CCSCC[C@H]12 (isolated molecules, atoms numbered as in the SMILES, hydrogens last, ±0.1 kcal/mol)

conformer: shape; relative energy (kcal/mol)
- 1: differs in other angles; 0.00
- 2: differs in other angles; 3.94
- 3: differs in other angles; 5.24
- 4: differs in other angles; 5.74
- 5: differs in other angles; 7.74